# Computed isomers (isolated molecules, 298.15 K)

## C6H8O3S (±0.8 kJ/mol)

isomer	ΔH relative to the lowest isomer listed (kJ/mol)
CS/C=C\C(=O)CC(=O)O	9
CS/C=C/C(=O)CC(=O)O	0

## C6H7NO5 (±0.9 kJ/mol)

isomer	ΔH relative to the lowest isomer listed (kJ/mol)
COC(=O)[C@@H]1C(=O)NC(=O)[C@@H]1O	5
COC(=O)[C@@H]1C(=O)NC(=O)[C@H]1O	0

## C14H12O2 (±3 kJ/mol)

isomer	ΔH relative to the lowest isomer listed (kJ/mol)
C=Cc1ccc2cccc(OC(C)=O)c2c1	12
O=C(O)c1cccc2ccc(C3CC3)cc12	8
O=C(O)c1ccc2cccc(C3CC3)c2c1	0

## C8H13NO4 (±2 kJ/mol)

isomer	ΔH relative to the lowest isomer listed (kJ/mol)
COC(=O)N1CCC[C@@H](C(=O)O)C1	0
COC(=O)[C@@H]1CN(C(C)=O)CCO1	109

## C15H25NO3 (±1.2 kJ/mol)

isomer	ΔH relative to the lowest isomer listed (kJ/mol)
CC[C@@H]1C[C@@]2(C(N)=O)CCCC[C@H](C(=O)OC)C[C@@H]12	5
CC[C@@H]1C[C@@]2(C(N)=O)CCCC[C@@H](C(=O)OC)C[C@@H]12	0
CC[C@@H]1C[C@@]2(C(N)=O)CCCC[C@@H](C(=O)OC)C[C@H]12	27
CC[C@@H]1C[C@]2(C(N)=O)CCCC[C@@H](C(=O)OC)C[C@@H]12	17

## C15H26N2S2 (±3 kJ/mol)

isomer	ΔH relative to the lowest isomer listed (kJ/mol)
C[C@@H]([C@@H]1CS[C@H]2NCS[C@@H]12)[C@@]12CCCC[C@@H]1CNC2	12
S[C@@H]1CCC[C@@H](/N=C/[C@@H]2SCC[C@H]3CCCC[C@H]32)N1	0

## C5H9ClO2 (±1.5 kJ/mol)

isomer	ΔH relative to the lowest isomer listed (kJ/mol)
OC(O)(CCl)C1CC1	73
C=C[C@@](O)(CCl)OC	103
OC[C@@H](O)/C=C/CCl	95
C=C(C)CC(O)(O)Cl	30
C=C(C)C(O)(O)CCl	43
OC(O)(Cl)CC1CC1	65
C=CCC(O)(O)CCl	46
COC/C=C(\O)CCl	116
CC(=O)[C@@H](O)CCCl	11
CO/C=C(\O)CCCl	111
CCC(=O)C[C@@H](O)Cl	0
COC[C@@H](O)/C=C/Cl	139

## C13H16O2 (±1 kJ/mol)

isomer	ΔH relative to the lowest isomer listed (kJ/mol)
C=C(CO/C=C/CO)Cc1ccccc1	0
C=C(CO/C=C\CO)Cc1ccccc1	7